Geometry of C=C(C)/C=C\OCSC, C7H12OS, calculated (gas phase, Å, at the energy minimum)

21
C=C(C)/C=C\OCSC C7H12OS
C 2.491 -0.652 -2.268
C 1.400 -0.269 -1.587
C 1.083 1.187 -1.393
C 0.518 -1.293 -1.033
C -0.613 -1.149 -0.330
O -1.171 0.056 -0.019
C -2.283 -0.021 0.849
S -1.890 -0.582 2.513
C -0.759 0.742 2.974
H 3.169 0.074 -2.694
H 2.723 -1.699 -2.410
H 0.111 1.434 -1.815
H 1.843 1.803 -1.868
H 1.037 1.438 -0.334
H 0.810 -2.320 -1.210
H -1.152 -2.016 0.031
H -2.694 0.985 0.884
H -3.036 -0.712 0.465
H 0.085 0.770 2.290
H -1.271 1.702 2.979
H -0.402 0.520 3.976

Rotational constants (GHz): 2.944, 0.618, 0.589